## Calculated heats of reaction (isolated molecules, 298.15 K, ±3 kJ/mol)

| reaction | type | reaction enthalpy (kJ/mol) |
| --- | --- | --- |
| O=C(O)C1COC(C2CC2)C1 + hydrogen, [H][H] = CCCC1CC(C(=O)O)CO1 | opening of the three-membered ring with hydrogen | -150.9 |
| O=C(O)C1COC(C2CC2)C1 = C1COC(C2CC2)C1 + carbon dioxide, O=C=O | loss of carbon dioxide | -24.1 |
| O=C(O)C1COC(C2CC2)C1 + methane, C = CC1COC(C2CC2)C1 + formic acid, O=CO | exchange of groups with methane | 36.6 |
| O=C(O)C1COC(C2CC2)C1 + hydrogen, [H][H] = CC(C)C1CC(C(=O)O)CO1 | opening of the three-membered ring with hydrogen | -157.6 |
| O=C(O)C1COC(C2CC2)C1 + chlorine, ClCl = O=C(O)C1(Cl)COC(C2CC2)C1 + hydrogen chloride, Cl | chlorination of a saturated carbon | -112.1 |
| O=C(O)C1COC(C2CC2)C1 + methanol, CO = COC(=O)C1COC(C2CC2)C1 + water, O | esterification with methanol | -20.6 |
| O=C(O)C1COC(C2CC2)C1 + methylamine, CN = CNC(=O)C1COC(C2CC2)C1 + water, O | condensation of the acid with methylamine | -32.8 |
| O=C(O)C1COC(C2CC2)C1 + chlorine, ClCl = O=C(O)C1COC(C2CC2Cl)C1 + hydrogen chloride, Cl | chlorination of a saturated carbon | -116.0 |